Calculated tautomeric equilibria (isolated molecules, 298.15 K, ±1.9 kJ/mol):

tautomer A	tautomer B	ΔH (A to B) (kJ/mol)	ΔG (A to B) (kJ/mol)
CSCC(O)=NCc1ccc(C#N)cc1	CSCC(=O)NCc1ccc(C#N)cc1	-57	-56
CSC=C(O)NCc1ccc(C#N)cc1	CSCC(=O)NCc1ccc(C#N)cc1	-83	-83
CSCNC(O)=CBr	CSCNC(=O)CBr	-99	-100
CSCN=C(O)CBr	CSCNC(=O)CBr	-55	-57
CSCN=C(O)CC#N	CSCNC(=O)CC#N	-56	-59
CSCNC(O)=CC#N	CSCNC(=O)CC#N	-66	-67
CSCNC(O)=CC(C)(C)C	CSCNC(=O)CC(C)(C)C	-117	-115
CSCN=C(O)CC(C)(C)C	CSCNC(=O)CC(C)(C)C	-54	-56
CSCNC(=O)C=C(C)O	CSCNC(=O)CC(C)=O	8	4
C=C(O)CC(=O)NCSC	CSCNC(=O)CC(C)=O	-40	-45
C=C(O)CC(O)=NCSC	CSCNC(=O)CC(C)=O	-96	-100
CSCN=C(O)C=C(C)O	CSCNC(=O)CC(C)=O	-54	-59
CSCN=C(O)CC(C)C	CSCNC(=O)CC(C)C	-55	-56
CSCNC(O)=CC(C)C	CSCNC(=O)CC(C)C	-110	-111
CSCNC(O)=CC(=N)O	CSCNC(=O)CC(N)=O	-103	-105
CSCN=C(O)CC(=N)O	CSCNC(=O)CC(N)=O	-112	-113
CSCN=C(O)CC(N)=O	CSCNC(=O)CC(N)=O	-59	-59
CSCNC(=O)C=C(N)O	CSCNC(=O)CC(N)=O	-32	-35
CSCN=C(O)CC1CC1	CSCNC(=O)CC1CC1	-54	-55
CSCNC(O)=CC1CC1	CSCNC(=O)CC1CC1	-100	-99
CSCN=C(O)C=CO	CSCNC(=O)CC=O	-39	-45
CSCN=C(O)CC=O	CSCNC(=O)CC=O	-53	-56
CSCNC(=O)C=CO	CSCNC(=O)CC=O	12	8
CSCNC(O)=CC=O	CSCNC(=O)CC=O	-12	-17
CSCNC(O)=CCc1ccccc1	CSCNC(=O)CCc1ccccc1	-114	-113
CSCN=C(O)CCc1ccccc1	CSCNC(=O)CCc1ccccc1	-57	-58
CSCN=C(O)CO	CSCNC(=O)CO	-50	-53
CSCNC(O)=CO	CSCNC(=O)CO	-112	-113
CSCNC(O)C=O	CSCNC(=O)CO	-81	-86
CSCNC(O)=COS(=O)(=O)O	CSCNC(=O)COS(=O)(=O)O	-126	-121
CSCN=C(O)COS(=O)(=O)O	CSCNC(=O)COS(=O)(=O)O	-42	-44